Heats of reaction (computed, isolated molecules, 298.15 K, machine-learned potential, ±0.6 kcal/mol)

reaction                                                     type                                heat of reaction (kcal/mol)  ΔG (kcal/mol)  log10 K
C[N+](C)([O-])CCCC#N + O = C[N+](C)([O-])CCCC(N)=O           addition of water to the C≡N bond   -21.8                        -9.4           6.9
C[N+](C)([O-])CCCC#N + ClCl = C[N+](C)([O-])C(Cl)CCC#N + Cl  chlorination of a saturated carbon  -28.6                        -28.0          20.5
C[N+](C)([O-])CCCC#N + C = CCCC#N + C[N+](C)(C)[O-]          exchange of groups with methane     4.7                          2.9            -2.1
C[N+](C)([O-])CCCC#N + ClCl = C[N+]([O-])(CCl)CCCC#N + Cl    chlorination of a saturated carbon  -27.6                        -27.2          19.9
C[N+](C)([O-])CCCC#N + C = CC#N + CCC[N+](C)(C)[O-]          exchange of groups with methane     3.1                          1.5            -1.1